# Reaction enthalpies from bond strengths (computed, gas phase, 298.15 K, bond dissociation enthalpies in kJ/mol, ±2 kJ/mol)

CC(C=O)CCl + water, O -> O=CC(O)CCl + methane, C: ΔH 30 kJ/mol
  broken: C-C in CC(C=O)CCl 341, O-H in water, O 496
  formed: C-O in O=CC(O)CCl 369, C-H in methane, C 438

COC(=O)CC(=O)N(C)CC(=O)O + methane, C -> CCN(C)C(=O)CC(=O)OC + formic acid, O=CO: ΔH 35 kJ/mol
  broken: C-C in COC(=O)CC(=O)N(C)CC(=O)O 357, C-H in methane, C 438
  formed: C-C in CCN(C)C(=O)CC(=O)OC 348, C-H in formic acid, O=CO 412

CN(C)c1nc(F)c[nH]1 + chlorine, ClCl -> CN(C)c1nc(F)c(Cl)[nH]1 + hydrogen chloride, Cl: ΔH -103 kJ/mol
  broken: C-H in CN(C)c1nc(F)c[nH]1 475, Cl-Cl in chlorine, ClCl 242
  formed: C-Cl in CN(C)c1nc(F)c(Cl)[nH]1 389, H-Cl in hydrogen chloride, Cl 431